Computed electron affinities of radicals (gas phase, 298.15 K, from a machine-learned potential, ±0.4 kcal/mol)

{"radical": "COCN(C)C=C[NH]", "anion": "COCN(C)C=C[NH-]", "electron_affinity_kcal_per_mol": 21.3}
{"radical": "CC[CH]C(=O)N(C)CC", "anion": "CC[CH-]C(=O)N(C)CC", "electron_affinity_kcal_per_mol": 33.7}
{"radical": "CS(=O)[C](Br)CO", "anion": "CS(=O)[C-](Br)CO", "electron_affinity_kcal_per_mol": 53.7}
{"radical": "[CH2]S(=O)C(Br)CO", "anion": "[CH2-]S(=O)C(Br)CO", "electron_affinity_kcal_per_mol": 55.5}
{"radical": "CS(=O)C(Br)C[O]", "anion": "CS(=O)C(Br)C[O-]", "electron_affinity_kcal_per_mol": 67.2}